**Enthalpies of homolysis (calculated, isolated molecules, 298.15 K, some bonds left out, from a machine-learned potential, ±0.5 kcal/mol)**

**CCC=CC(=O)C[N+](=O)[O-]**

bond: radicals formed, enthalpy of homolysis (kcal/mol)
C-C: methyl radical ([CH3]) + [CH2]C=CC(=O)C[N+](=O)[O-], 72.2
C-C: ethyl radical ([CH2]C) + [CH]=CC(=O)C[N+](=O)[O-], 101.8
C-C: [CH]=CCC + O=[C]C[N+](=O)[O-], 99.5
C-C: CCC=C[C]=O + [CH2][N+](=O)[O-], 79.7
C-H: [CH2]CC=CC(=O)C[N+](=O)[O-] + hydrogen atom ([H]), 102.6
C-H: C[CH]C=CC(=O)C[N+](=O)[O-] + hydrogen atom ([H]), 81.1
C-H: CC[C]=CC(=O)C[N+](=O)[O-] + hydrogen atom ([H]), 107.3
C-H: CCC=[C]C(=O)C[N+](=O)[O-] + hydrogen atom ([H]), 107.6
C-H: CCC=CC(=O)[CH][N+](=O)[O-] + hydrogen atom ([H]), 98.6
C-N: [CH2]C(=O)C=CCC + O=[N+][O-], 51.6

**CCC=CC(=O)Cc1ccccc1**

C-C: methyl radical ([CH3]) + [CH2]C=CC(=O)Cc1ccccc1, 72.4
C-C: ethyl radical ([CH2]C) + [CH]=CC(=O)Cc1ccccc1, 101.4
C-C: [CH]=CCC + O=[C]Cc1ccccc1, 97.7
C-C: CCC=C[C]=O + benzyl radical ([CH2]c1ccccc1), 70.8
C-C: [CH2]C(=O)C=CCC + phenyl radical ([c]1ccccc1), 96.7
C-H: [CH2]CC=CC(=O)Cc1ccccc1 + hydrogen atom ([H]), 101.9
C-H: CC[C]=CC(=O)Cc1ccccc1 + hydrogen atom ([H]), 107.9
C-H: CCC=[C]C(=O)Cc1ccccc1 + hydrogen atom ([H]), 107.4
C-H: CCC=CC(=O)[CH]c1ccccc1 + hydrogen atom ([H]), 83.5
C-H: CCC=CC(=O)Cc1[c]cccc1 + hydrogen atom ([H]), 112.3
C-H: CCC=CC(=O)Cc1c[c]ccc1 + hydrogen atom ([H]), 112.5
C-H: CCC=CC(=O)Cc1cc[c]cc1 + hydrogen atom ([H]), 112.9

**CCCC(=O)C=CCC(=O)O**

C-C: methyl radical ([CH3]) + [CH2]CC(=O)C=CCC(=O)O, 89.6
C-C: ethyl radical ([CH2]C) + [CH2]C(=O)C=CCC(=O)O, 83.3
C-C: [CH2]CC + O=[C]C=CCC(=O)O, 84.0
C-C: CCC[C]=O + [CH]=CCC(=O)O, 96.3
C-C: [CH]=CC(=O)CCC + [CH2]C(=O)O, 96.7
C-C: [CH2]C=CC(=O)CCC + O=[C]O, 74.6
C-O: CCCC(=O)C=CC[C]=O + hydroxyl radical ([OH]), 109.4
C-H: [CH2]CCC(=O)C=CCC(=O)O + hydrogen atom ([H]), 101.9
C-H: C[CH]CC(=O)C=CCC(=O)O + hydrogen atom ([H]), 98.7
C-H: CC[CH]C(=O)C=CCC(=O)O + hydrogen atom ([H]), 90.6
C-H: CCCC(=O)[C]=CCC(=O)O + hydrogen atom ([H]), 109.6
C-H: CCCC(=O)C=[C]CC(=O)O + hydrogen atom ([H]), 107.5
C-H: CCCC(=O)C=C[CH]C(=O)O + hydrogen atom ([H]), 80.5
O-H: CCCC(=O)C=CCC([O])=O + hydrogen atom ([H]), 110.5

**CCCC(=O)C=CCC(=O)OC**

C-C: methyl radical ([CH3]) + [CH2]CC(=O)C=CCC(=O)OC, 89.7
C-C: ethyl radical ([CH2]C) + [CH2]C(=O)C=CCC(=O)OC, 83.5
C-C: [CH2]CC + COC(=O)CC=C[C]=O, 83.9
C-C: CCC[C]=O + [CH]=CCC(=O)OC, 96.4
C-C: [CH]=CC(=O)CCC + [CH2]C(=O)OC, 96.9
C-C: [CH2]C=CC(=O)CCC + CO[C]=O, 75.7
C-O: CCCC(=O)C=CC[C]=O + methoxy radical (C[O]), 100.5
C-O: CCCC(=O)C=CCC([O])=O + methyl radical ([CH3]), 88.7
C-H: [CH2]CCC(=O)C=CCC(=O)OC + hydrogen atom ([H]), 101.6
C-H: C[CH]CC(=O)C=CCC(=O)OC + hydrogen atom ([H]), 98.6
C-H: CC[CH]C(=O)C=CCC(=O)OC + hydrogen atom ([H]), 92.1
C-H: CCCC(=O)[C]=CCC(=O)OC + hydrogen atom ([H]), 110.9
C-H: CCCC(=O)C=[C]CC(=O)OC + hydrogen atom ([H]), 109.3
C-H: CCCC(=O)C=C[CH]C(=O)OC + hydrogen atom ([H]), 80.8
C-H: [CH2]OC(=O)CC=CC(=O)CCC + hydrogen atom ([H]), 99.6